**Bond dissociation enthalpies (computed, isolated molecules, 298.15 K, ±1.8 kJ/mol)**

N=CC=CC(F)(F)F:

bond	radicals formed	bond dissociation enthalpy (kJ/mol)
N-H	[N]=CC=CC(F)(F)F + [H]	385
C-H	N=[C]C=CC(F)(F)F + [H]	392
C-C	[CH]=N + [CH]=CC(F)(F)F	435
C-H	N=C[C]=CC(F)(F)F + [H]	450
C-C	[CH]=CC=N + F[C](F)F	455
C-F	N=CC=C[C](F)F + [F]	462
C-H	N=CC=[C]C(F)(F)F + [H]	478

N=CC=CC(F)F:

bond	radicals formed	bond dissociation enthalpy (kJ/mol)
C-H	N=CC=C[C](F)F + [H]	358
N-H	[N]=CC=CC(F)F + [H]	384
C-H	N=[C]C=CC(F)F + [H]	408
C-F	N=CC=C[CH]F + [F]	423
C-C	[CH]=N + [CH]=CC(F)F	433
C-C	[CH]=CC=N + F[CH]F	439
C-H	N=C[C]=CC(F)F + [H]	448
C-H	N=CC=[C]C(F)F + [H]	473

N=CC=CC1CO1:

bond	radicals formed	bond dissociation enthalpy (kJ/mol)
C-H	N=CC=C[C]1CO1 + [H]	369
N-H	[N]=CC=CC1CO1 + [H]	378
C-H	N=[C]C=CC1CO1 + [H]	402
C-C	[CH]=N + [CH]=CC1CO1	434
C-H	N=CC=CC1[CH]O1 + [H]	435
C-H	N=C[C]=CC1CO1 + [H]	445
C-C	[CH]=CC=N + [CH]1CO1	451
C-H	N=CC=[C]C1CO1 + [H]	459